## Geometry (computed, gas phase, Å, at the energy minimum)

23
C8H13FO
C 0.390 -1.885 0.087
C -0.344 3.083 0.399
H 1.402 -2.962 -2.327
C 0.048 0.618 0.255
H -0.189 -3.422 -2.982
H 1.130 0.768 0.269
H 0.343 -2.789 0.698
H -0.323 1.745 2.054
H -0.276 0.617 -0.787
C 0.309 4.068 1.014
H 0.452 -4.188 -1.506
H -0.676 3.228 -0.625
C -0.269 -2.190 -1.240
H -1.335 -0.897 0.898
H -1.720 1.574 0.998
H 0.656 3.956 2.033
O -1.273 -1.616 -1.604
C -0.641 1.752 1.012
C -0.258 -0.741 0.837
F 0.229 -0.783 2.149
H 1.451 -1.682 -0.076
H 0.511 5.006 0.519
C 0.384 -3.260 -2.074
SMILES: C=CCC[C@H](F)CC(C)=O